Acidities (calculated, isolated molecules, 298.15 K, from a machine-learned potential, ±0.02 eV):

C=CN1CC(SC)CC1=O

{"ion_formed": "C=CN1CC(SC)[CH-]C1=O", "atom": "C", "deprotonation_enthalpy_ev": 15.461}

C=CN1CC(c2ccccc2)CC1=O

{"ion_formed": "C=CN1CC(c2ccccc2)[CH-]C1=O", "atom": "C", "deprotonation_enthalpy_ev": 15.713}